**Conformers, computed (gas phase, atoms numbered as in the SMILES, hydrogens last, ±0.4 kJ/mol)**

**OB(O)C1CC[C@H]2CCC[C@@H]2CC1**

| conformer | shape | ΔE (kJ/mol) |
| --- | --- | --- |
| 1 | H14-O1-B2-O3 -179°; O1-B2-O3-H15 180°; O1-B2-C4-C5 -161° | 0.0 |
| 2 | H14-O1-B2-O3 1°; O1-B2-O3-H15 -1°; O1-B2-C4-C5 -161° | 3.1 |
| 3 | H14-O1-B2-O3 1°; O1-B2-O3-H15 0°; O1-B2-C4-C5 -159° | 6.3 |
| 4 | H14-O1-B2-O3 -1°; O1-B2-O3-H15 1°; O1-B2-C4-C5 -74° | 6.5 |
| 5 | H14-O1-B2-O3 0°; O1-B2-O3-H15 -1°; O1-B2-C4-C5 -43° | 6.7 |

**OB(O)[C@@H]1CC[C@@H]2CCC[C@@H]2CC1**

| conformer | shape | ΔE (kJ/mol) |
| --- | --- | --- |
| 1 | H14-O1-B2-O3 1°; O1-B2-O3-H15 0°; O1-B2-C4-C5 -165° | 0.0 |
| 2 | H14-O1-B2-O3 0°; O1-B2-O3-H15 1°; O1-B2-C4-C5 11° | 5.9 |
| 3 | H14-O1-B2-O3 1°; O1-B2-O3-H15 0°; O1-B2-C4-C5 -165° | 6.2 |
| 4 | H14-O1-B2-O3 0°; O1-B2-O3-H15 1°; O1-B2-C4-C5 25° | 7.2 |
| 5 | H14-O1-B2-O3 1°; O1-B2-O3-H15 0°; O1-B2-C4-C5 -131° | 7.7 |